# Tautomers, calculated (isolated molecules, 298.15 K, ±0.019 eV)

| tautomer A | tautomer B | ΔH (A to B) (eV) | ΔG (A to B) (eV) | B at equilibrium (%) |
| --- | --- | --- | --- | --- |
| C[Si](C)(C)C1=CCNN1 | C[Si](C)(C)C1=NNCC1 | -0.567 | -0.564 | >99 |
| C=c1ccc(=C2CCNN2)cc1 | Cc1ccc(C2=NNCC2)cc1 | -1.376 | -1.413 | >99 |
| FC(F)(F)OC1=CCNN1 | FC(F)(F)OC1=NNCC1 | -0.636 | -0.632 | >99 |
| FC1=CCNN1 | FC1=NNCC1 | -0.651 | -0.645 | >99 |